Calculated positions (Å), relaxed molecules. Atoms in the order of the SMILES, hydrogens last

atom x y z
C1 -1.988 -2.444 -2.484
C2 -1.595 -1.982 -1.438
C3 -1.154 -1.459 -0.193
C4 -0.305 -0.420 -0.083
C5 0.125 0.087 1.204
C6 0.925 1.143 1.417
C7 1.519 2.021 0.372
F8 2.872 2.197 0.638
H9 -2.327 -2.845 -3.406
H10 -1.537 -1.935 0.703
H11 0.061 0.045 -0.989
H12 -0.255 -0.446 2.069
H13 1.167 1.419 2.436
H14 1.432 1.606 -0.629
H15 1.061 3.011 0.387

SMILES: C#C/C=C/C=C\CF


atom x y z
C1 -4.028 -1.411 1.924
O2 -3.759 -0.367 1.009
C3 -2.559 -0.407 0.367
C4 -2.325 0.616 -0.551
C5 -1.133 0.661 -1.255
C6 -0.141 -0.308 -1.071
C7 1.199 -0.263 -1.744
C8 1.362 0.726 -2.923
C9 1.961 1.769 -1.952
C10 2.240 0.624 -0.971
N11 2.037 0.895 0.424
C12 2.297 -0.068 1.354
C13 1.841 0.234 2.759
O14 2.869 -1.105 1.065
C15 -0.394 -1.321 -0.148
C16 -1.587 -1.383 0.569
H17 -3.304 -1.419 2.741
H18 -4.022 -2.382 1.426
H19 -5.018 -1.212 2.319
H20 -3.092 1.361 -0.700
H21 -0.984 1.463 -1.966
H22 1.546 -1.277 -1.926
H23 0.464 1.005 -3.469
H24 2.105 0.366 -3.632
H25 1.190 2.435 -1.564
H26 2.810 2.362 -2.284
H27 3.234 0.204 -1.098
H28 1.372 1.609 0.669
H29 1.417 1.231 2.864
H30 2.690 0.130 3.430
H31 1.094 -0.505 3.042
H32 0.364 -2.075 0.025
H33 -1.741 -2.190 1.268

SMILES: COc1ccc([C@H]2CC[C@H]2NC(C)=O)cc1


atom x y z
C1 0.706 -0.623 2.900
C2 0.977 -0.004 1.903
C3 1.313 0.798 0.727
C4 2.142 1.997 1.174
O5 1.951 3.120 0.785
C6 0.082 1.226 -0.083
C7 -0.608 0.048 -0.704
C8 -0.180 -0.478 -1.920
C9 -0.820 -1.592 -2.444
N10 -1.843 -2.211 -1.847
C11 -2.252 -1.699 -0.684
C12 -1.676 -0.588 -0.079
H13 0.465 -1.185 3.768
H14 1.974 0.199 0.089
H15 2.951 1.761 1.884
H16 -0.597 1.767 0.575
H17 0.415 1.922 -0.852
H18 0.638 -0.020 -2.461
H19 -0.500 -2.010 -3.389
H20 -3.085 -2.204 -0.210
H21 -2.055 -0.227 0.867

SMILES: C#C[C@H](C=O)Cc1ccncc1